Reaction thermochemistry (calculated, isolated molecules, 298.15 K, machine-learned potential, ±0.8 kcal/mol)

reaction: type; heat of reaction (kcal/mol)
O=C(O)c1nc2ccc([N+](=O)[O-])cc2[nH]1 + C = Cc1nc2ccc([N+](=O)[O-])cc2[nH]1 + O=CO: exchange of groups with methane; 5.5
COC1CC(O)CO1 + ClCl = COC1CC(O)C(Cl)O1 + Cl: chlorination of a saturated carbon; -31.9
COCC1CCC(C(=O)O)CC1 + ClCl = COC(Cl)C1CCC(C(=O)O)CC1 + Cl: chlorination of a saturated carbon; -34.7
CC(=O)Oc1ccnc(C2CC2)n1 + O[N+](=O)[O-] = CC(=O)Oc1nc(C2CC2)ncc1[N+](=O)[O-] + O: nitration of the aromatic ring with nitric acid; -24.6